Heats of reaction (calculated, gas phase, 298.15 K, ±1.5 to 3 kJ/mol)

| reaction | type | ΔH (kJ/mol) |
| --- | --- | --- |
| NC(Cl)CCc1cccs1 + Cl → NCCCc1cccs1 + ClCl | reverse of the chlorination of a saturated carbon | 152.2 |
| NCCCc1ccc(Cl)s1 + Cl → NCCCc1cccs1 + ClCl | reverse of the chlorination of the aromatic ring | 107.4 |
| CCCc1cccs1 + CN → NCCCc1cccs1 + C | reverse of the exchange of groups with methane | -20.9 |
| NCCC(Cl)c1cccs1 + Cl → NCCCc1cccs1 + ClCl | reverse of the chlorination of a saturated carbon | 125.5 |
| NCCCc1cc([N+](=O)[O-])cs1 + O → NCCCc1cccs1 + O[N+](=O)[O-] | reverse of the nitration of the aromatic ring with nitric acid | 125.1 |
| CCCN + Cc1cccs1 → NCCCc1cccs1 + C | reverse of the exchange of groups with methane | -15.3 |
| NCCCc1ccc([N+](=O)[O-])s1 + O → NCCCc1cccs1 + O[N+](=O)[O-] | reverse of the nitration of the aromatic ring with nitric acid | 115.4 |
| NCCCc1sccc1Cl + Cl → NCCCc1cccs1 + ClCl | reverse of the chlorination of the aromatic ring | 121.4 |
| NCCO + Cl → NCCCl + O | reverse of the exchange of chlorine for hydroxyl | -20.2 |
| CCCl + CN → NCCCl + C | reverse of the exchange of groups with methane | -21.3 |
| CCN + CCl → NCCCl + C | reverse of the exchange of groups with methane | -22.2 |
| C=CN + Cl → NCCCl | reverse of the loss of hydrogen chloride | -42.3 |
| NC(Cl)CCl + Cl → NCCCl + ClCl | reverse of the chlorination of a saturated carbon | 141.3 |
| NCC(Cl)Cl + Cl → NCCCl + ClCl | reverse of the chlorination of a saturated carbon | 117.5 |
| CCO + CN → NCCO + C | reverse of the exchange of groups with methane | -27.9 |
| NCC=O + [H][H] → NCCO | reverse of the loss of hydrogen from the alcohol | -77.5 |
| CCN + CO → NCCO + C | reverse of the exchange of groups with methane | -32.9 |
| NC(Cl)CO + Cl → NCCO + ClCl | reverse of the chlorination of a saturated carbon | 149.7 |
| C=CN + O → NCCO | reverse of the loss of water | -22.1 |
| NCC(O)Cl + Cl → NCCO + ClCl | reverse of the chlorination of a saturated carbon | 150.4 |
| NC(Cl)CS + Cl → NCCS + ClCl | reverse of the chlorination of a saturated carbon | 146.7 |
| NCC(S)Cl + Cl → NCCS + ClCl | reverse of the chlorination of a saturated carbon | 123.9 |
| CCS + CN → NCCS + C | reverse of the exchange of groups with methane | -22.7 |
| CCN + CS → NCCS + C | reverse of the exchange of groups with methane | -18.6 |
| NCC([SiH3])Cl + Cl → NCC[SiH3] + ClCl | reverse of the chlorination of a saturated carbon | 120.0 |
| CCN + C[SiH3] → NCC[SiH3] + C | reverse of the exchange of groups with methane | -1.4 |
| CC[SiH3] + CN → NCC[SiH3] + C | reverse of the exchange of groups with methane | -21.7 |
| NC(Cl)C[SiH3] + Cl → NCC[SiH3] + ClCl | reverse of the chlorination of a saturated carbon | 153.0 |
| CCc1ccc(N)cc1 + CN → NCCc1ccc(N)cc1 + C | reverse of the exchange of groups with methane | -23.4 |
| NCCc1ccc(N)cc1Cl + Cl → NCCc1ccc(N)cc1 + ClCl | reverse of the chlorination of the aromatic ring | 126.6 |
| NCC(Cl)c1ccc(N)cc1 + Cl → NCCc1ccc(N)cc1 + ClCl | reverse of the chlorination of a saturated carbon | 129.5 |
| NCCc1ccc(N)cc1[N+](=O)[O-] + O → NCCc1ccc(N)cc1 + O[N+](=O)[O-] | reverse of the nitration of the aromatic ring with nitric acid | 120.7 |
| NCCc1ccc(N)c([N+](=O)[O-])c1 + O → NCCc1ccc(N)cc1 + O[N+](=O)[O-] | reverse of the nitration of the aromatic ring with nitric acid | 136.6 |
| NCCc1ccc(N)c(Cl)c1 + Cl → NCCc1ccc(N)cc1 + ClCl | reverse of the chlorination of the aromatic ring | 129.1 |
| Nc1ccc(CC(N)Cl)cc1 + Cl → NCCc1ccc(N)cc1 + ClCl | reverse of the chlorination of a saturated carbon | 152.8 |
| CCN + Cc1ccc(N)cc1 → NCCc1ccc(N)cc1 + C | reverse of the exchange of groups with methane | -15.8 |